Interaction energies of pyridinium, c1cc[nH+]cc1 and [SiH4], H···Si (calculated, gas phase, molecules kept rigid in the shapes that they have in contact, zero with the same shapes far apart, machine-learned potential, ±0.1 kcal/mol):

| distance (Å) | interaction energy (kcal/mol) |
| --- | --- |
| 2.58 | -2.5 |
| 2.78 | -4.4 |
| 2.98 | -4.8 |
| 3.18 | -4.6 |
| 3.38 | -4.1 |
| 3.68 | -3.2 |
| 3.98 | -2.5 |
| 4.48 | -1.7 |
| 4.98 | -1.2 |
| 5.98 | -0.6 |
| 6.98 | -0.4 |
| 8.98 | -0.2 |